## Bonds broken and formed (computed, gas phase, 298.15 K, bond dissociation enthalpies in kJ/mol, ±2 kJ/mol)

CC(=O)OC(C)S(C)=O + water (O) -> CC(O)S(C)=O + acetic acid (CC(=O)O); broken C-O in CC(=O)OC(C)S(C)=O 359.6, O-H in water (O) 496.4; formed C-O in CC(O)S(C)=O 405.5, O-H in acetic acid (CC(=O)O) 457.3; ΔH 856.0 - 862.8 = -6.8 kJ/mol